# Enthalpies of isomers (computed, isolated molecules, 298.15 K)

## C11H12O (±0.2 kcal/mol)

isomer: ΔH relative to the lowest isomer listed (kcal/mol)
- C#C/C(=C\C=C)C(=O)C1CCC1: 0.0
- C#C/C(=C/C=C)C(=O)C1CCC1: 2.9

## C5H11NS (±0.17 kcal/mol)

- N[C@H]1CCC[C@@H]1S: 0.0
- N[C@H]1CCC[C@H]1S: 0.1

## C15H22Si (±0.7 kcal/mol)

- Cc1ccc(/C=C/[C@H]2C[C@@H]2[Si](C)(C)C)cc1: 0.0
- Cc1ccc([C@H]2C[C@@H]2/C=C/[Si](C)(C)C)cc1: 1.9
- Cc1ccc(/C(=C\[Si](C)(C)C)C2CC2)cc1: 2.1
- C[Si](C)(C)c1cccc(/C=C/C2CCC2)c1: 2.3
- Cc1ccc(/C=C(\C2CC2)[Si](C)(C)C)cc1: 4.1

## C8H9NO3 (±0.2 kcal/mol)

- C=C/C=C(\C(=O)CC=C)[N+](=O)[O-]: 0.0
- C=C/C=C(/C(=O)CC=C)[N+](=O)[O-]: 0.1

## C7H8BrF3O2 (±0.2 kcal/mol)

- C=C[C@H](OC/C=C/Br)OC(F)(F)F: 0.0
- C=C[C@H](OC/C=C\Br)OC(F)(F)F: 0.6

## C14H15F2NO2 (±0.3 kcal/mol)

- CO[C@H]1CCO[C@H](C(F)F)[C@@H]1C#Cc1ccncc1: 0.0
- CO[C@H]1CCO[C@@H](C(F)F)[C@H]1C#Cc1ccncc1: 0.4
- CO[C@H]1CCO[C@H](C(F)F)[C@H]1C#Cc1ccncc1: 1.6
- CO[C@H]1CCO[C@@H](C(F)F)[C@@H]1C#Cc1ccncc1: 1.7

## C11H15N7OS2 (±0.3 kcal/mol)

- CS[C@H]1NC[C@@H](NC(=O)Nc2ccnc3[nH]nnc23)CS1: 0.0
- CS[C@H]1NC[C@H](NC(=O)Nc2ccnc3[nH]nnc23)CS1: 0.9

## C14H26N2O2 (±0.3 kcal/mol)

- C[C@](C(N)=O)([C@@H]1CCCNC1)[C@H](CO)C1CCC1: 0.0
- C[C@](C(N)=O)([C@H]1CCCNC1)[C@@H](CO)C1CCC1: 0.1
- C[C@](C(N)=O)([C@H]1CCCNC1)[C@H](CO)C1CCC1: 1.7
- C[C@](C(N)=O)([C@@H]1CCCNC1)[C@@H](CO)C1CCC1: 4.0